## Calculated heats of reaction (gas phase, 298.15 K, from a machine-learned potential, ±0.03 eV)

| reaction | heat of reaction (eV) |
| --- | --- |
| CC(=O)OCS(=O)(=O)NCO + ClCl → CC(=O)OCS(=O)(=O)NC(O)Cl + Cl | -1.318 |
| CC(=O)OCS(=O)(=O)NCO + C → CC + O=COCS(=O)(=O)NCO | 0.502 |
| CC(=O)OCS(=O)(=O)NCO + O → CC(=O)O + O=S(=O)(CO)NCO | -0.010 |
| CC(=O)OCS(=O)(=O)NCO → CC(=O)OCS(=O)(=O)NC=O + [H][H] | 0.513 |
| CC(=O)OCS(=O)(=O)NCO + ClCl → O=C(CCl)OCS(=O)(=O)NCO + Cl | -0.867 |
| CC(=O)OCS(=O)(=O)NCS(C)(=O)=O + ClCl → CS(=O)(=O)CNS(=O)(=O)COC(=O)CCl + Cl | -0.938 |
| CC(=O)OCS(=O)(=O)NCS(C)(=O)=O + ClCl → CC(=O)OC(Cl)S(=O)(=O)NCS(C)(=O)=O + Cl | -1.134 |
| CC(=O)OCS(=O)(=O)NCS(C)(=O)=O + C → CC + CS(=O)(=O)CNS(=O)(=O)COC=O | 0.495 |
| CC(=O)OCS(=O)(=O)NCS(C)(=O)=O + O → CC(=O)O + CS(=O)(=O)CNS(=O)(=O)CO | 0.000 |
| CC(=O)OCS(=O)(=O)NC[N+](=O)[O-] + 3 [H][H] → CC(=O)OCS(=O)(=O)NCN + 2 O | -4.599 |
| CC(=O)OCS(=O)(=O)NC[N+](=O)[O-] + ClCl → CC(=O)OC(Cl)S(=O)(=O)NC[N+](=O)[O-] + Cl | -0.975 |
| CC(=O)OCS(=O)(=O)NC[N+](=O)[O-] + ClCl → CC(=O)OCS(=O)(=O)NC(Cl)[N+](=O)[O-] + Cl | -0.970 |
| CC(=O)OCS(=O)(=O)NC[N+](=O)[O-] + O → CC(=O)O + O=[N+]([O-])CNS(=O)(=O)CO | 0.052 |
| CC(=O)OCS(=O)(=O)NC[N+](=O)[O-] + C → CC + O=COCS(=O)(=O)NC[N+](=O)[O-] | 0.538 |
| CC(C)(C)CNS(=O)(=O)CBr + ClCl → CC(C)(C)C(Cl)NS(=O)(=O)CBr + Cl | -1.382 |
| CC(C)(C)CNS(=O)(=O)CBr + C → CC + CC(C)CNS(=O)(=O)CBr | 0.240 |
| CC(C)(C)CNS(=O)(=O)CBr + ClCl → CC(C)(CCl)CNS(=O)(=O)CBr + Cl | -1.214 |
| CC(C)(C)CNS(=O)(=O)CBr + Cl → CC(C)(C)CNS(=O)(=O)CCl + Br | 0.107 |
| CC(C)(C)CNS(=O)(=O)CBr + C → CC(C)(C)C + CNS(=O)(=O)CBr | 0.217 |
| CC(C)(C)CNS(=O)(=O)CBr + N → CC(C)(C)CNS(=O)(=O)CN + Br | -0.017 |
| CC(C)(C)CNS(=O)(=O)CC(=O)O + ClCl → CC(C)(C)CNS(=O)(=O)C(Cl)C(=O)O + Cl | -0.958 |
| CC(C)(C)CNS(=O)(=O)CC(=O)O + CN → CNC(=O)CS(=O)(=O)NCC(C)(C)C + O | -0.425 |
| CC(C)(C)CNS(=O)(=O)CC(=O)O + ClCl → CC(C)(C)C(Cl)NS(=O)(=O)CC(=O)O + Cl | -1.410 |
| CC(C)(C)CNS(=O)(=O)CC(=O)O + C → CC(=O)O + CC(C)(C)CNS(C)(=O)=O | 0.004 |
| CC(C)(C)CNS(=O)(=O)CC(=O)O → CC(C)(C)CNS(C)(=O)=O + O=C=O | -0.391 |
| CC(C)(C)CNS(=O)(=O)CC(=O)O + CO → COC(=O)CS(=O)(=O)NCC(C)(C)C + O | -0.255 |
| CC(C)(C)CNS(=O)(=O)CC(=O)O + C → CC + CC(C)CNS(=O)(=O)CC(=O)O | 0.243 |
| CC(C)(C)CNS(=O)(=O)CC(C)(C)C + C → CC(C)C + CCS(=O)(=O)NCC(C)(C)C | 0.135 |
| CC(C)(C)CNS(=O)(=O)CC(C)(C)C + ClCl → CC(C)(C)CS(=O)(=O)NCC(C)(C)CCl + Cl | -1.307 |
| CC(C)(C)CNS(=O)(=O)CC(C)(C)C + C → CC + CC(C)CNS(=O)(=O)CC(C)(C)C | 0.222 |
| CC(C)(C)CNS(=O)(=O)CC(C)(C)C + ClCl → CC(C)(C)CS(=O)(=O)NC(Cl)C(C)(C)C + Cl | -1.433 |
| CC(C)(C)CNS(=O)(=O)CC(F)(F)F + C → CC(C)(C)C + CNS(=O)(=O)CC(F)(F)F | 0.255 |
| CC(C)(C)CNS(=O)(=O)CC(F)(F)F + ClCl → CC(C)(CCl)CNS(=O)(=O)CC(F)(F)F + Cl | -1.217 |
| CC(C)(C)CNS(=O)(=O)CC(F)(F)F + ClCl → CC(C)(C)CNS(=O)(=O)C(Cl)C(F)(F)F + Cl | -0.916 |
| CC(C)(C)CNS(=O)(=O)CC(N)=O + O → CC(C)(C)CNS(=O)(=O)CC(=O)O + N | 0.162 |
| CC(C)(C)CNS(=O)(=O)CC(N)=O + C → CC(C)(C)C + CNS(=O)(=O)CC(N)=O | 0.230 |
| CC(C)(C)CNS(=O)(=O)CC(N)=O + ClCl → CC(C)(CCl)CNS(=O)(=O)CC(N)=O + Cl | -1.250 |
| CC(C)(C)CNS(=O)(=O)CC(N)=O + ClCl → CC(C)(C)C(Cl)NS(=O)(=O)CC(N)=O + Cl | -1.359 |